Calculated reaction energies (isolated molecules, 298.15 K, ±0.04 eV)

reaction	type	reaction enthalpy (eV)	Gibbs energy of reaction (eV)
O=C(NC(Cl)C1CC1)c1cccc(O)c1 + Cl (hydrogen chloride) = O=C(NCC1CC1)c1cccc(O)c1 + ClCl (chlorine)	reverse of the chlorination of a saturated carbon	1.335	1.287
O=C(NCC1CC1)c1ccc([N+](=O)[O-])c(O)c1 + O (water) = O=C(NCC1CC1)c1cccc(O)c1 + O[N+](=O)[O-] (nitric acid)	reverse of the nitration of the aromatic ring with nitric acid	1.408	1.318
O=C(NCC1(Cl)CC1)c1cccc(O)c1 + Cl (hydrogen chloride) = O=C(NCC1CC1)c1cccc(O)c1 + ClCl (chlorine)	reverse of the chlorination of a saturated carbon	1.361	1.298
CCCCNC(=O)c1cccc(O)c1 = O=C(NCC1CC1)c1cccc(O)c1 + [H][H] (hydrogen)	reverse of the opening of the three-membered ring with hydrogen	1.533	1.186
Cc1cccc(O)c1 + O=CNCC1CC1 = O=C(NCC1CC1)c1cccc(O)c1 + C (methane)	reverse of the exchange of groups with methane	-0.387	-0.248
O=C(NCC1CC1)c1ccc(Cl)c(O)c1 + Cl (hydrogen chloride) = O=C(NCC1CC1)c1cccc(O)c1 + ClCl (chlorine)	reverse of the chlorination of the aromatic ring	1.296	1.257
CC1CC1 (methylcyclopropane) + CNC(=O)c1cccc(O)c1 = O=C(NCC1CC1)c1cccc(O)c1 + C (methane)	reverse of the exchange of groups with methane	-0.217	-0.102
O=C(NCC1CC1)c1cc(O)ccc1[N+](=O)[O-] + O (water) = O=C(NCC1CC1)c1cccc(O)c1 + O[N+](=O)[O-] (nitric acid)	reverse of the nitration of the aromatic ring with nitric acid	1.074	0.987